Computed conformers (isolated molecules, atoms numbered as in the SMILES, hydrogens last, ±0.1 kcal/mol)

**CP(C)[C@@](N)(C[C@@](C)(F)C(=O)c1nnns1)OCS(C)(=O)=O**

conformer: shape | relative energy (kcal/mol)
1: C1-P2-C4-N5 -90°; P2-C4-N5-H29 -40°; P2-C4-C6-C7 79°; C4-C6-C7-C8 178°; C6-C7-C10-O11 70°; hydrogen bond N5-H···O21 2.15 Å | 0.00
2: C1-P2-C4-N5 -98°; P2-C4-N5-H29 3°; P2-C4-C6-C7 76°; C4-C6-C7-C8 178°; C6-C7-C10-O11 -124° | 1.83
3: C1-P2-C4-N5 64°; P2-C4-N5-H29 -175°; P2-C4-C6-C7 -168°; C4-C6-C7-C8 88°; C6-C7-C10-O11 95°; hydrogen bond N5-H···O11 2.18 Å | 1.84
4: C1-P2-C4-N5 28°; P2-C4-N5-H29 -66°; P2-C4-C6-C7 162°; C4-C6-C7-C8 -86°; C6-C7-C10-O11 -120°; hydrogen bond N5-H···O22 2.11 Å | 4.36
5: C1-P2-C4-N5 -69°; P2-C4-N5-H29 -53°; P2-C4-C6-C7 -172°; C4-C6-C7-C8 -53°; C6-C7-C10-O11 23° | 5.53

**CP(C)[C@@](N)(C[C@](C)(F)C(=O)c1nnns1)OCS(C)(=O)=O**

1: C1-P2-C4-N5 179°; P2-C4-N5-H29 -176°; P2-C4-C6-C7 169°; C4-C6-C7-C8 172°; C6-C7-C10-O11 -70° | 0.00
2: C1-P2-C4-N5 -63°; P2-C4-N5-H29 -153°; P2-C4-C6-C7 -160°; C4-C6-C7-C8 -67°; C6-C7-C10-O11 -130°; hydrogen bond N5-H···O21 2.17 Å | 0.15
3: C1-P2-C4-N5 43°; P2-C4-N5-H29 167°; P2-C4-C6-C7 146°; C4-C6-C7-C8 175°; C6-C7-C10-O11 135°; hydrogen bond N5-H···O22 2.12 Å | 1.33
4: C1-P2-C4-N5 -31°; P2-C4-N5-H29 -176°; P2-C4-C6-C7 -68°; C4-C6-C7-C8 -175°; C6-C7-C10-O11 128° | 1.90
5: C1-P2-C4-N5 29°; P2-C4-N5-H29 -172°; P2-C4-C6-C7 -174°; C4-C6-C7-C8 -65°; C6-C7-C10-O11 -120°; hydrogen bond N5-H···O21 2.20 Å | 5.60

**NS(=O)(=O)[C@@H]1CCCCN1**

1: H11-N1-S2-O3 -11°; N1-S2-C5-C6 55°; S2 on C5 equatorial | 0.00
2: H11-N1-S2-O3 4°; N1-S2-C5-C6 -69°; S2 on C5 axial | 0.10
3: H11-N1-S2-O3 20°; N1-S2-C5-C6 -169°; S2 on C5 equatorial | 0.77
4: H11-N1-S2-O3 130°; N1-S2-C5-C6 56°; S2 on C5 axial | 1.63
5: H11-N1-S2-O3 -10°; N1-S2-C5-C6 78°; S2 on C5 equatorial | 2.70